Conformers, computed (gas phase, atoms numbered as in the SMILES, hydrogens last, machine-learned potential, ±0.4 kJ/mol)

CC(=O)N[C@@H]1CCOCO1:

conformer: shape | relative energy (kJ/mol)
- 1: C1-C2-N4-C5 -178°; C2-N4-C5-C6 -82°; N4 on C5 equatorial | 0.00
- 2: C1-C2-N4-C5 -175°; C2-N4-C5-C6 -87°; N4 on C5 equatorial | 0.06
- 3: C1-C2-N4-C5 17°; C2-N4-C5-C6 -168°; N4 on C5 equatorial | 2.34
- 4: C1-C2-N4-C5 -15°; C2-N4-C5-C6 69°; N4 on C5 equatorial | 16.37

CC(=O)N[C@@H]1CCOO1:

- 1: C1-C2-N4-C5 -177°; C2-N4-C5-C6 -76° | 0.00
- 2: C1-C2-N4-C5 180°; C2-N4-C5-C6 -77° | 0.03
- 3: C1-C2-N4-C5 17°; C2-N4-C5-C6 -174° | 4.30
- 4: C1-C2-N4-C5 168°; C2-N4-C5-C6 49° | 7.33
- 5: C1-C2-N4-C5 15°; C2-N4-C5-C6 -169° | 8.20

CC(=O)N[C@@H]1CCOc2ccc(Cl)cc21:

- 1: C1-C2-N4-C5 -175°; C2-N4-C5-C6 -78° | 0.00
- 2: C1-C2-N4-C5 175°; C2-N4-C5-C6 -79° | 2.29
- 3: C1-C2-N4-C5 -172°; C2-N4-C5-C6 -144° | 5.71
- 4: C1-C2-N4-C5 175°; C2-N4-C5-C6 65° | 13.83
- 5: C1-C2-N4-C5 -7°; C2-N4-C5-C6 -84° | 16.26